## Isomers of C11H9NO3, computed (isolated molecules, 298.15 K, machine-learned potential, ±0.011 eV)

isomer: ΔH relative to the lowest isomer listed (eV)
COC(=O)[C@H]1O[C@@H]1c1ccc(C#N)cc1: 0.000
COC(=O)[C@H]1O[C@H]1c1ccc(C#N)cc1: 0.056